# Reaction enthalpies from bond strengths (computed, gas phase, 298.15 K, bond dissociation enthalpies in kJ/mol, ±1.9 kJ/mol)

C#CCOCC(N)=O + chloromethane, CCl -> CCOCC(N)=O + chloroacetylene, C#CCl
Broken: C-C in C#CCOCC(N)=O 501, C-Cl in chloromethane, CCl 350
Formed: C-C in CCOCC(N)=O 370, C-Cl in chloroacetylene, C#CCl 459
ΔH = 851 - 829 = 22 kJ/mol

C#CCOCCC + hydrogen chloride, Cl -> CCCCl + hydroxymethylacetylene, C#CCO
Broken: C-O in C#CCOCCC 365, Cl-H in hydrogen chloride, Cl 431
Formed: C-Cl in CCCCl 356, O-H in hydroxymethylacetylene, C#CCO 445
ΔH = 796 - 801 = -5 kJ/mol

C#CCOCCl + methane, C -> C#CCOC(C)Cl + hydrogen, [H][H]
Broken: C-H in C#CCOCCl 408, C-H in methane, C 438
Formed: C-C in C#CCOC(C)Cl 382, H-H in hydrogen, [H][H] 435
ΔH = 846 - 817 = 29 kJ/mol

C#CCOCN + chloromethane, CCl -> C#CCOC(C)N + hydrogen chloride, Cl
Broken: C-H in C#CCOCN 399, C-Cl in chloromethane, CCl 350
Formed: C-C in C#CCOC(C)N 365, H-Cl in hydrogen chloride, Cl 431
ΔH = 749 - 796 = -47 kJ/mol